**Geometry (calculated, gas phase, Å, at the energy minimum)**

**O=C(O)[C@@H](NCF)c1ccc(C(F)(F)F)cc1, C10H9F4NO2**

Rotational constants (GHz): 0.846, 0.221, 0.200

26
O=C(O)[C@@H](NCF)c1ccc(C(F)(F)F)cc1 C10H9F4NO2
O 0.86 3.63 0.57
C 0.73 2.71 -0.20
O 0.13 2.81 -1.39
C 1.27 1.31 0.03
N 1.82 1.25 1.37
C 2.71 0.19 1.60
F 3.84 0.23 0.77
C 0.18 0.27 -0.16
C 0.12 -0.48 -1.33
C -0.87 -1.43 -1.52
C -1.82 -1.63 -0.52
C -2.87 -2.68 -0.67
F -4.04 -2.30 -0.15
F -3.08 -3.00 -1.96
F -2.52 -3.82 -0.05
C -1.77 -0.89 0.66
C -0.77 0.06 0.84
H -0.16 3.73 -1.48
H 2.03 1.16 -0.74
H 2.18 2.16 1.65
H 3.08 0.23 2.63
H 2.23 -0.76 1.40
H 0.86 -0.32 -2.11
H -0.92 -2.00 -2.43
H -2.51 -1.05 1.43
H -0.71 0.63 1.75

**CC(=O)C[C@@H]1O[C@H]1C=O, C6H8O3**

Rotational constants (GHz): 5.414, 0.674, 0.654

17
CC(=O)C[C@@H]1O[C@H]1C=O C6H8O3
C -2.59 1.49 -0.52
C -1.41 1.06 0.31
O -1.09 1.62 1.33
C -0.64 -0.15 -0.19
C 0.73 -0.25 0.42
O 1.77 0.45 -0.25
C 1.80 -0.98 -0.27
C 2.88 -1.59 0.56
O 3.34 -2.68 0.35
H -2.22 1.94 -1.44
H -3.18 2.21 0.03
H -3.19 0.62 -0.80
H -0.56 -0.12 -1.28
H -1.23 -1.04 0.06
H 0.77 -0.17 1.50
H 1.60 -1.46 -1.22
H 3.22 -0.95 1.40